Bonds broken and formed, computed (isolated molecules, 298.15 K, bond dissociation enthalpies in kcal/mol, from a machine-learned potential, ±0.6 kcal/mol)

C=CC1CCN(N(C)C)C(=O)C1 + hydrogen fluoride, F -> C=CF + CN(C)N1CCCCC1=O; broken C-C in C=CC1CCN(N(C)C)C(=O)C1 100.1, F-H in hydrogen fluoride, F 136.3; formed C-F in C=CF 124.1, C-H in CN(C)N1CCCCC1=O 99.2; ΔH 236.4 - 223.3 = 13.1 kcal/mol

C=CC1CCN(OC(C)=O)C(=O)C1 + hydrogen peroxide, OO -> CC(=O)ON1CCC(O)CC1=O + vinyl alcohol, C=CO; broken C-C in C=CC1CCN(OC(C)=O)C(=O)C1 100.1, O-O in hydrogen peroxide, OO 50.1; formed C-O in CC(=O)ON1CCC(O)CC1=O 95.6, C-O in vinyl alcohol, C=CO 109.7; ΔH 150.2 - 205.3 = -55.1 kcal/mol

C=CC1CCN(S)C(=O)C1 + chloromethane, CCl -> C=CC1CCN(SC)C(=O)C1 + hydrogen chloride, Cl; broken S-H in C=CC1CCN(S)C(=O)C1 75.8, C-Cl in chloromethane, CCl 83.6; formed S-C in C=CC1CCN(SC)C(=O)C1 65.7, H-Cl in hydrogen chloride, Cl 103.0; ΔH 159.4 - 168.7 = -9.3 kcal/mol

C=CC1CCN(SC)C(=O)C1 + chloromethane, CCl -> methane, C + C=CC1CCN(SC)C(=O)C1Cl; broken H-C in C=CC1CCN(SC)C(=O)C1 93.8, C-Cl in chloromethane, CCl 83.6; formed H-C in methane, C 104.7, C-Cl in C=CC1CCN(SC)C(=O)C1Cl 75.5; ΔH 177.4 - 180.2 = -2.8 kcal/mol